## Interaction energies of C=C and C1CO1, C···C, calculated (isolated molecules, molecules kept rigid in the shapes that they have in contact, zero with the same shapes far apart, ±0.4 kJ/mol)

distance (Å): energy (kJ/mol)
- 3.19: -3.3
- 3.39: -8.2
- 3.59: -9.2
- 3.79: -8.6
- 3.99: -7.4
- 4.29: -5.6
- 4.59: -4.0
- 5.09: -2.4
- 5.59: -1.4
- 6.59: -0.6
- 7.59: -0.3
- 9.59: -0.1